**Computed bond strengths of C=CC(C=O)CCO (gas phase, 298.15 K, from a machine-learned potential, ±0.5 kcal/mol)**

| bond | radicals formed | bond dissociation enthalpy (kcal/mol) |
| --- | --- | --- |
| C-C | vinyl radical ([CH]=C) + O=C[CH]CCO | 89.7 |
| C-C | C=C[CH]CCO + formyl radical ([CH]=O) | 69.1 |
| C-C | C=C[CH]C=O + [CH2]CO | 70.0 |
| C-C | [CH2]C(C=C)C=O + [CH2]O | 87.7 |
| C-O | [CH2]CC(C=C)C=O + hydroxyl radical ([OH]) | 94.8 |
| C-H | [CH]=CC(C=O)CCO + hydrogen atom ([H]) | 111.7 |
| C-H | C=[C]C(C=O)CCO + hydrogen atom ([H]) | 108.4 |
| C-H | C=C[C](C=O)CCO + hydrogen atom ([H]) | 78.8 |
| C-H | C=CC([C]=O)CCO + hydrogen atom ([H]) | 89.7 |
| C-H | C=CC([CH]CO)C=O + hydrogen atom ([H]) | 100.0 |
| C-H | C=CC(C=O)C[CH]O + hydrogen atom ([H]) | 95.3 |
| O-H | C=CC(C=O)CC[O] + hydrogen atom ([H]) | 104.9 |